# Bond strengths, calculated (gas phase, 298.15 K, some bonds left out, machine-learned potential, ±0.5 kcal/mol)

## COc1nncn1C#CC1C(N(C)C(F)F)CSC1(F)C(C)=O

bond	radicals formed	bond dissociation enthalpy (kcal/mol)
C-O	methyl radical, [CH3] + CC(=O)C1(F)SCC(N(C)C(F)F)C1C#Cn1cnnc1[O]	61.9
C-C	COc1nncn1C#CC1[C](F)SCC1N(C)C(F)F + acetyl radical, C[C]=O	81.0
C-N	COc1nncn1C#CC1[CH]CSC1(F)C(C)=O + C[N]C(F)F	84.5
C-N	COc1nncn1C#CC1C([N]C(F)F)CSC1(F)C(C)=O + methyl radical, [CH3]	85.9
C-H	COc1nncn1C#C[C]1C(N(C)C(F)F)CSC1(F)C(C)=O + hydrogen atom, [H]	86.7
C-C	COc1nncn1C#CC1C(N(C)C(F)F)CSC1(F)[C]=O + methyl radical, [CH3]	88.5
C-N	C[N]C1CSC(F)(C(C)=O)C1C#Cn1cnnc1OC + F[CH]F	89.9
C-H	COc1nncn1C#CC1C(N(C)C(F)F)[CH]SC1(F)C(C)=O + hydrogen atom, [H]	92.3
C-H	[CH2]N(C(F)F)C1CSC(F)(C(C)=O)C1C#Cn1cnnc1OC + hydrogen atom, [H]	93.9
C-H	[CH2]C(=O)C1(F)SCC(N(C)C(F)F)C1C#Cn1cnnc1OC + hydrogen atom, [H]	96.1
C-H	COc1nncn1C#CC1[C](N(C)C(F)F)CSC1(F)C(C)=O + hydrogen atom, [H]	97.2
C-F	COc1nncn1C#CC1[C](C(C)=O)SCC1N(C)C(F)F + fluorine atom, [F]	97.3
C-H	[CH2]Oc1nncn1C#CC1C(N(C)C(F)F)CSC1(F)C(C)=O + hydrogen atom, [H]	100.3
C-H	COc1nncn1C#CC1C(N(C)[C](F)F)CSC1(F)C(C)=O + hydrogen atom, [H]	100.4
C-N	COC1=NN=C[N]1 + [C]#CC1C(N(C)C(F)F)CSC1(F)C(C)=O	105.5
C-O	methoxy radical, C[O] + CC(=O)C1(F)SCC(N(C)C(F)F)C1C#Cn1[c]nnc1	112.0
C-C	[C]#Cn1cnnc1OC + CC(=O)C1(F)[CH]C(N(C)C(F)F)CS1	118.0
C-H	COc1nn[c]n1C#CC1C(N(C)C(F)F)CSC1(F)C(C)=O + hydrogen atom, [H]	119.2
C-F	COc1nncn1C#CC1C(N(C)[CH]F)CSC1(F)C(C)=O + fluorine atom, [F]	120.0

## COc1nncnc1CO

bond	radicals formed	bond dissociation enthalpy (kcal/mol)
C-O	methyl radical, [CH3] + [O]c1nncnc1CO	71.0
C-H	COc1nncnc1[CH]O + hydrogen atom, [H]	77.0
C-O	[CH2]c1ncnnc1OC + hydroxyl radical, [OH]	83.1
C-C	COc1[c]ncnn1 + [CH2]O	96.8
C-H	[CH2]Oc1nncnc1CO + hydrogen atom, [H]	99.7
C-O	methoxy radical, C[O] + OCc1[c]nncn1	105.9
O-H	COc1nncnc1C[O] + hydrogen atom, [H]	109.4
C-H	COc1nn[c]nc1CO + hydrogen atom, [H]	111.9

## COc1nnco1

bond	radicals formed	bond dissociation enthalpy (kcal/mol)
C-O	methyl radical, [CH3] + [O]c1nnco1	62.9
C-H	[CH2]Oc1nnco1 + hydrogen atom, [H]	100.7
C-O	methoxy radical, C[O] + [c]1nnco1	114.4
C-H	COc1nn[c]o1 + hydrogen atom, [H]	120.8

## COc1nnn(CO)n1

bond	radicals formed	bond dissociation enthalpy (kcal/mol)
C-O	methyl radical, [CH3] + [O]c1nnn(CO)n1	70.5
C-N	COC1=N[N]N=N1 + [CH2]O	89.4
C-O	[CH2]n1nnc(OC)n1 + hydroxyl radical, [OH]	90.2
C-H	COc1nnn([CH]O)n1 + hydrogen atom, [H]	91.1
C-H	[CH2]Oc1nnn(CO)n1 + hydrogen atom, [H]	99.7
O-H	COc1nnn(C[O])n1 + hydrogen atom, [H]	107.6
C-O	methoxy radical, C[O] + OCn1n[c]nn1	112.2

## COc1nnn(P(C)C)n1

bond	radicals formed	bond dissociation enthalpy (kcal/mol)
C-O	methyl radical, [CH3] + CP(C)n1nnc([O])n1	69.6
C-P	COc1nnn([P]C)n1 + methyl radical, [CH3]	74.3
N-P	COC1=N[N]N=N1 + C[P]C	81.4
C-H	[CH2]Oc1nnn(P(C)C)n1 + hydrogen atom, [H]	99.5
C-H	[CH2]P(C)n1nnc(OC)n1 + hydrogen atom, [H]	100.3
C-O	methoxy radical, C[O] + CP(C)n1n[c]nn1	111.2

## COc1nnns1

bond	radicals formed	bond dissociation enthalpy (kcal/mol)
C-O	methyl radical, [CH3] + [O]c1nnns1	70.8
C-H	[CH2]Oc1nnns1 + hydrogen atom, [H]	100.7
C-O	methoxy radical, C[O] + [c]1nnns1	107.3

## COc1nnoc1C(C)(F)CC=O

bond	radicals formed	bond dissociation enthalpy (kcal/mol)
C-C	COc1nnoc1[C](C)F + [CH2]C=O	68.8
C-C	COc1nnoc1[C](F)CC=O + methyl radical, [CH3]	79.1
C-C	[CH2]C(C)(F)c1onnc1OC + formyl radical, [CH]=O	84.9
C-H	COc1nnoc1C(C)(F)C[C]=O + hydrogen atom, [H]	90.0
C-H	COc1nnoc1C(C)(F)[CH]C=O + hydrogen atom, [H]	94.4
C-F	COc1nnoc1[C](C)CC=O + fluorine atom, [F]	96.4
C-H	[CH2]Oc1nnoc1C(C)(F)CC=O + hydrogen atom, [H]	99.6
C-H	[CH2]C(F)(CC=O)c1onnc1OC + hydrogen atom, [H]	104.4
C-O	methoxy radical, C[O] + CC(F)(CC=O)c1[c]nno1	109.8

## COc1nnsn1

bond	radicals formed	bond dissociation enthalpy (kcal/mol)
C-H	[CH2]Oc1nnsn1 + hydrogen atom, [H]	99.9
C-O	methoxy radical, C[O] + [c]1nnsn1	110.0